**Computed electron affinities of radicals (gas phase, 298.15 K, ±0.5 kcal/mol)**

radical: anion | electron affinity (kcal/mol)
C=COCC=CC[NH]: C=COCC=CC[NH-] | 24.5
C=COCC=CCC[O]: C=COCC=CCC[O-] | 48.5